Enthalpies of isomers (calculated, gas phase, 298.15 K):

C11H8BrN (±0.02 eV):

| isomer | enthalpy above the lowest of these (eV) |
| --- | --- |
| Brc1cccc(-c2ccccc2)n1 | 0.000 |
| Brc1ncccc1-c1ccccc1 | 0.179 |
| Brc1cccnc1-c1ccccc1 | 0.204 |
| C=Cc1ccc2ccc(Br)cc2n1 | 0.340 |
| C=Cc1ncc2ccccc2c1Br | 0.422 |
| N#Cc1ccc([C@@H]2C=C(Br)C2)cc1 | 1.664 |

C4H5NO3 (±0.016 eV):

| isomer | enthalpy above the lowest of these (eV) |
| --- | --- |
| N#CCCOC(=O)O | 0.000 |
| CC(=O)OCN=C=O | 0.052 |
| COC(=O)OCC#N | 0.695 |
| N#CCOCC(=O)O | 0.794 |
| O=[N+]([O-])[C@@H]1C=COC1 | 3.866 |
| C#CCOC[N+](=O)[O-] | 5.368 |
| CC#CCO[N+](=O)[O-] | 5.938 |
| C#CCCO[N+](=O)[O-] | 5.990 |

C6H11ClSi (±0.008 eV):

| isomer | enthalpy above the lowest of these (eV) |
| --- | --- |
| [SiH3]/C(=C/CCl)C1CC1 | 0.000 |
| [SiH3]/C(=C\CCl)C1CC1 | 0.019 |

C16H28N6O (±0.04 eV):

| isomer | enthalpy above the lowest of these (eV) |
| --- | --- |
| CC(=O)NCC(C)(C)N(Cc1cnc(N)nn1)C1CCCCC1 | 0.000 |
| C[C@@H](Oc1nccnc1CNC[C@H]1CN[C@@H]2NCC[C@H]12)N(C)C | 0.827 |